Bond dissociation enthalpies of CCC(=O)Nc1cccc(F)c1 (computed, isolated molecules, 298.15 K, machine-learned potential, ±2 kJ/mol)

| bond | radicals formed | bond dissociation enthalpy (kJ/mol) |
| --- | --- | --- |
| C-C | methyl radical, [CH3] + [CH2]C(=O)Nc1cccc(F)c1 | 360.4 |
| C-C | ethyl radical, [CH2]C + O=[C]Nc1cccc(F)c1 | 365.8 |
| C-N | CC[C]=O + [NH]c1cccc(F)c1 | 349.8 |
| C-N | CCC([NH])=O + Fc1c[c]ccc1 | 459.8 |
| C-F | CCC(=O)Nc1c[c]ccc1 + fluorine atom, [F] | 529.5 |
| C-H | [CH2]CC(=O)Nc1cccc(F)c1 + hydrogen atom, [H] | 423.8 |
| C-H | C[CH]C(=O)Nc1cccc(F)c1 + hydrogen atom, [H] | 388.8 |
| N-H | CCC(=O)[N]c1cccc(F)c1 + hydrogen atom, [H] | 405.4 |
| C-H | CCC(=O)Nc1[c]ccc(F)c1 + hydrogen atom, [H] | 476.7 |
| C-H | CCC(=O)Nc1c[c]cc(F)c1 + hydrogen atom, [H] | 473.3 |
| C-H | CCC(=O)Nc1cc[c]c(F)c1 + hydrogen atom, [H] | 485.1 |
| C-H | CCC(=O)Nc1[c]c(F)ccc1 + hydrogen atom, [H] | 485.4 |